Conformers of COC/C=C\C=C/CO (calculated, gas phase, atoms numbered as in the SMILES, hydrogens last, ±0.4 kJ/mol):

conformer: shape | energy above the lowest (kJ/mol)
1: C1-O2-C3-C4 -63°; O2-C3-C4-C5 -98°; C4-C5-C6-C7 68°; C6-C7-C8-O9 -116°; C7-C8-O9-H21 82°; hydrogen bond O9-H···O2 1.89 Å | 0.00
2: C1-O2-C3-C4 72°; O2-C3-C4-C5 -120°; C4-C5-C6-C7 -177°; C6-C7-C8-O9 -122°; C7-C8-O9-H21 55° | 2.12
3: C1-O2-C3-C4 -72°; O2-C3-C4-C5 123°; C4-C5-C6-C7 180°; C6-C7-C8-O9 -121°; C7-C8-O9-H21 56° | 2.16
4: C1-O2-C3-C4 178°; O2-C3-C4-C5 141°; C4-C5-C6-C7 176°; C6-C7-C8-O9 121°; C7-C8-O9-H21 -56° | 2.78
5: C1-O2-C3-C4 -177°; O2-C3-C4-C5 -138°; C4-C5-C6-C7 -180°; C6-C7-C8-O9 124°; C7-C8-O9-H21 -56° | 3.04